## Computed reaction enthalpies from bond strengths (isolated molecules, 298.15 K, bond dissociation enthalpies in kcal/mol, ±0.6 kcal/mol)

CSCN(C)C(=O)CS(C)(=O)=O + CCl -> CS(C)(=O)=O + CSCN(C)C(=O)CCl; broken S-C in CSCN(C)C(=O)CS(C)(=O)=O 69.6, C-Cl in CCl 83.6; formed S-C in CS(C)(=O)=O 72.3, C-Cl in CSCN(C)C(=O)CCl 78.5; ΔH 153.2 - 150.8 = 2.4 kcal/mol